Reaction energies, calculated (isolated molecules, 298.15 K, from a machine-learned potential, ±0.8 kcal/mol):

| reaction | reaction enthalpy (kcal/mol) | ΔG (kcal/mol) | log10 K |
| --- | --- | --- | --- |
| CC(=O)c1cc2ccc(-c3ccccc3)cc2o1 + chlorine (ClCl) -> O=C(CCl)c1cc2ccc(-c3ccccc3)cc2o1 + hydrogen chloride (Cl) | -23.4 | -22.4 | 16.4 |
| CC(=O)c1cc2ccc(-c3ccccc3)cc2o1 + methane (C) -> ethane (CC) + O=Cc1cc2ccc(-c3ccccc3)cc2o1 | 10.5 | 9.9 | -7.2 |
| CC(=O)c1cc2ccc(-c3ccccc3)cc2o1 + methanol (CO) -> COC(C)(O)c1cc2ccc(-c3ccccc3)cc2o1 | -6.9 | 6.6 | -4.8 |
| CC(=O)c1cc2ccc(-c3ccccc3)cc2o1 + nitric acid (O[N+](=O)[O-]) -> CC(=O)c1cc2ccc(-c3ccccc3[N+](=O)[O-])cc2o1 + water (O) | -25.8 | -24.2 | 17.8 |
| CC(=O)c1cc2ccc(-c3ccccc3)cc2o1 + hydroxylamine (NO) -> CC(=NO)c1cc2ccc(-c3ccccc3)cc2o1 + water (O) | -11.0 | -8.7 | 6.4 |
| CC(=O)c1cc2ccc(-c3ccccc3)cc2o1 + chlorine (ClCl) -> CC(=O)c1cc2ccc(-c3ccccc3Cl)cc2o1 + hydrogen chloride (Cl) | -27.6 | -26.9 | 19.7 |
| CC(=O)c1cc2ccc(-c3ccccc3)cc2o1 + methylamine (CN) -> CN=C(C)c1cc2ccc(-c3ccccc3)cc2o1 + water (O) | -0.9 | 0.2 | -0.1 |
| CC(=O)c1cc2ccc(-c3ccccc3)cc2o1 + water (O) -> CC(O)(O)c1cc2ccc(-c3ccccc3)cc2o1 | -2.3 | 9.6 | -7.0 |
| O=C(F)Cc1ccc([N+](=O)[O-])cc1 + chlorine (ClCl) -> O=C(F)C(Cl)c1ccc([N+](=O)[O-])cc1 + hydrogen chloride (Cl) | -22.9 | -22.2 | 16.3 |
| O=C(F)Cc1ccc([N+](=O)[O-])cc1 + nitric acid (O[N+](=O)[O-]) -> O=C(F)Cc1ccc([N+](=O)[O-])c([N+](=O)[O-])c1 + water (O) | -18.3 | -16.6 | 12.2 |
| O=C(F)Cc1ccc([N+](=O)[O-])cc1 + nitric acid (O[N+](=O)[O-]) -> O=C(F)Cc1ccc([N+](=O)[O-])cc1[N+](=O)[O-] + water (O) | -25.6 | -23.4 | 17.2 |
| O=C(F)Cc1ccc([N+](=O)[O-])cc1 + chlorine (ClCl) -> O=C(F)Cc1ccc([N+](=O)[O-])c(Cl)c1 + hydrogen chloride (Cl) | -21.8 | -21.2 | 15.6 |
| O=C(F)Cc1ccc([N+](=O)[O-])cc1 + methane (C) -> CCc1ccc([N+](=O)[O-])cc1 + O=CF | 7.8 | 5.8 | -4.3 |
| O=C(F)Cc1ccc([N+](=O)[O-])cc1 + 3 hydrogen ([H][H]) -> Nc1ccc(CC(=O)F)cc1 + 2 water (O) | -110.1 | -106.9 | 78.4 |
| O=C(F)Cc1ccc([N+](=O)[O-])cc1 + methane (C) -> CC(=O)F + Cc1ccc([N+](=O)[O-])cc1 | -0.7 | -3.5 | 2.6 |
| O=C(F)Cc1ccc([N+](=O)[O-])cc1 + chlorine (ClCl) -> O=C(F)Cc1ccc([N+](=O)[O-])cc1Cl + hydrogen chloride (Cl) | -28.4 | -27.6 | 20.2 |
| CC(=O)c1coc(C(=O)O)n1 + water (O) -> CC(O)(O)c1coc(C(=O)O)n1 | -2.5 | 9.2 | -6.8 |
| CC(=O)c1coc(C(=O)O)n1 + hydrogen cyanide (C#N) -> CC(O)(C#N)c1coc(C(=O)O)n1 | -7.0 | 4.5 | -3.3 |
| CC(=O)c1coc(C(=O)O)n1 + methanol (CO) -> COC(C)(O)c1coc(C(=O)O)n1 | -6.7 | 6.7 | -4.9 |
| CC(=O)c1coc(C(=O)O)n1 + methanol (CO) -> COC(=O)c1nc(C(C)=O)co1 + water (O) | -5.3 | -4.3 | 3.2 |
| CC(=O)c1coc(C(=O)O)n1 + methylamine (CN) -> CN=C(C)c1coc(C(=O)O)n1 + water (O) | -2.1 | -1.1 | 0.8 |
| CC(=O)c1coc(C(=O)O)n1 + hydrogen ([H][H]) -> CC(O)c1coc(C(=O)O)n1 | -13.3 | -4.3 | 3.1 |
| CC(=O)c1coc(C(=O)O)n1 + nitric acid (O[N+](=O)[O-]) -> CC(=O)c1nc(C(=O)O)oc1[N+](=O)[O-] + water (O) | -13.6 | -12.5 | 9.2 |
| CC(=O)c1coc(C(=O)O)n1 + hydroxylamine (NO) -> CC(=NO)c1coc(C(=O)O)n1 + water (O) | -12.7 | -10.5 | 7.7 |
| CSc1cc(CO)cc(C(C)C)c1 -> CSc1cc(C=O)cc(C(C)C)c1 + hydrogen ([H][H]) | 13.5 | 5.2 | -3.8 |
| CSc1cc(CO)cc(C(C)C)c1 + methane (C) -> methanol (CO) + CSc1cc(C)cc(C(C)C)c1 | 5.0 | 2.6 | -1.9 |
| CSc1cc(CO)cc(C(C)C)c1 + chlorine (ClCl) -> CSc1cc(CO)cc(C(C)C)c1Cl + hydrogen chloride (Cl) | -26.4 | -25.9 | 19.0 |
| CSc1cc(CO)cc(C(C)C)c1 + nitric acid (O[N+](=O)[O-]) -> CSc1cc(CO)c([N+](=O)[O-])c(C(C)C)c1 + water (O) | -28.6 | -26.1 | 19.1 |
| CSc1cc(CO)cc(C(C)C)c1 + chlorine (ClCl) -> CSc1cc(C(C)C)cc(CO)c1Cl + hydrogen chloride (Cl) | -27.7 | -27.1 | 19.8 |
| CSc1cc(CO)cc(C(C)C)c1 + chlorine (ClCl) -> CSc1cc(C(C)C)cc(C(O)Cl)c1 + hydrogen chloride (Cl) | -32.7 | -31.7 | 23.2 |
| CSc1cc(CO)cc(C(C)C)c1 + chlorine (ClCl) -> CSc1cc(CO)cc(C(C)(C)Cl)c1 + hydrogen chloride (Cl) | -31.2 | -29.9 | 21.9 |
| CSc1cc(CO)cc(C(C)C)c1 + hydrogen peroxide (OO) -> CC(C)c1cc(CO)cc(S(C)=O)c1 + water (O) | -50.9 | -49.4 | 36.2 |
| O=C(NC#Cc1ccnnc1)c1ccon1 + nitric acid (O[N+](=O)[O-]) -> O=C(NC#Cc1ccnnc1)c1nocc1[N+](=O)[O-] + water (O) | -16.1 | -14.5 | 10.6 |
| O=C(NC#Cc1ccnnc1)c1ccon1 + hydrogen ([H][H]) -> O=C(NC=Cc1ccnnc1)c1ccon1 | -50.5 | -41.3 | 30.2 |
| O=C(NC#Cc1ccnnc1)c1ccon1 + chlorine (ClCl) -> O=C(NC#Cc1ccnnc1)c1nocc1Cl + hydrogen chloride (Cl) | -21.6 | -20.9 | 15.3 |
| O=C(NC#Cc1ccnnc1)c1ccon1 + chlorine (ClCl) -> O=C(NC#Cc1ccnnc1Cl)c1ccon1 + hydrogen chloride (Cl) | -29.1 | -28.3 | 20.8 |
| O=C(NC#Cc1ccnnc1)c1ccon1 + nitric acid (O[N+](=O)[O-]) -> O=C(NC#Cc1ccnnc1)c1cc([N+](=O)[O-])on1 + water (O) | -18.4 | -16.8 | 12.3 |
| O=C(NC#Cc1ccnnc1)c1ccon1 + methane (C) -> C#CNC(=O)c1ccon1 + Cc1ccnnc1 | 6.9 | 3.8 | -2.8 |
| NC(=O)c1cocc1S + nitric acid (O[N+](=O)[O-]) -> NC(=O)c1coc([N+](=O)[O-])c1S + water (O) | -24.6 | -22.8 | 16.7 |
| NC(=O)c1cocc1S + chlorine (ClCl) -> NC(=O)c1c(S)coc1Cl + hydrogen chloride (Cl) | -26.1 | -25.5 | 18.7 |
| NC(=O)c1cocc1S + water (O) -> ammonia (N) + O=C(O)c1cocc1S | 1.0 | 1.2 | -0.9 |
| NC(=O)c1cocc1S + nitric acid (O[N+](=O)[O-]) -> NC(=O)c1c(S)coc1[N+](=O)[O-] + water (O) | -22.5 | -20.6 | 15.1 |
| NC(=O)c1cocc1S + chlorine (ClCl) -> NC(=O)c1coc(Cl)c1S + hydrogen chloride (Cl) | -26.0 | -25.7 | 18.9 |
| NC(=O)c1cocc1S + methane (C) -> Cc1cocc1S + formamide (NC=O) | 10.0 | 6.5 | -4.8 |
| OCC=NCOc1ccccc1 + hydrogen ([H][H]) -> OCCNCOc1ccccc1 | -21.5 | -13.1 | 9.6 |
| OCC=NCOc1ccccc1 + methane (C) -> C=NCOc1ccccc1 + ethanol (CCO) | 9.8 | 7.4 | -5.4 |
| OCC=NCOc1ccccc1 + chlorine (ClCl) -> OCC=NCOc1cccc(Cl)c1 + hydrogen chloride (Cl) | -29.2 | -28.5 | 20.9 |
| OCC=NCOc1ccccc1 + methane (C) -> CC=NCOc1ccccc1 + methanol (CO) | 6.8 | 4.4 | -3.2 |
| OCC=NCOc1ccccc1 -> O=CC=NCOc1ccccc1 + hydrogen ([H][H]) | 20.7 | 11.8 | -8.7 |
| OCC=NCOc1ccccc1 + nitric acid (O[N+](=O)[O-]) -> O=[N+]([O-])c1cccc(OCN=CCO)c1 + water (O) | -30.0 | -28.4 | 20.8 |
| OCC=NCOc1ccccc1 + chlorine (ClCl) -> OCC=NCOc1ccc(Cl)cc1 + hydrogen chloride (Cl) | -28.8 | -28.2 | 20.7 |
| OCC=NCOc1ccccc1 + nitric acid (O[N+](=O)[O-]) -> O=[N+]([O-])c1ccccc1OCN=CCO + water (O) | -24.8 | -23.3 | 17.1 |
| C(CSC1CC1)=Nc1nccnn1 + hydrogen ([H][H]) -> c1cnc(NCCSC2CC2)nn1 | -30.1 | -21.1 | 15.5 |
| C(CSC1CC1)=Nc1nccnn1 + methane (C) -> CC=Nc1nccnn1 + methylthiocyclopropane (CSC1CC1) | 3.9 | 0.9 | -0.6 |
| C(CSC1CC1)=Nc1nccnn1 + chlorine (ClCl) -> ClC1CC1SCC=Nc1nccnn1 + hydrogen chloride (Cl) | -27.8 | -26.5 | 19.4 |
| C(CSC1CC1)=Nc1nccnn1 + chlorine (ClCl) -> Clc1cnc(N=CCSC2CC2)nn1 + hydrogen chloride (Cl) | -28.1 | -27.4 | 20.1 |
| C(CSC1CC1)=Nc1nccnn1 + hydrogen peroxide (OO) -> O=S(CC=Nc1nccnn1)C1CC1 + water (O) | -51.0 | -49.5 | 36.3 |
| C(CSC1CC1)=Nc1nccnn1 + nitric acid (O[N+](=O)[O-]) -> O=[N+]([O-])c1cnnc(N=CCSC2CC2)n1 + water (O) | -24.1 | -22.7 | 16.6 |
| C(CSC1CC1)=Nc1nccnn1 + hydrogen ([H][H]) -> CCCSCC=Nc1nccnn1 | -36.2 | -28.6 | 20.9 |
| C(CSC1CC1)=Nc1nccnn1 + chlorine (ClCl) -> ClC(C=Nc1nccnn1)SC1CC1 + hydrogen chloride (Cl) | -25.8 | -25.4 | 18.6 |